Vibrations (computed, gas phase, harmonic):

CC(=O)N[C@@H]1CCC[C@H]2C[C@H]21, C9H15NO:

Frequencies (harmonic, cm-1): 46, 60, 76, 97, 163, 236, 262, 312, 375, 402, 404, 448, 496, 538, 614, 642, 686, 771, 794, 836, 851, 890, 922, 947, 962, 999, 1032, 1035, 1056, 1059, 1064, 1092, 1116, 1138, 1157, 1166, 1211, 1221, 1239, 1266, 1299, 1342, 1361, 1368, 1378, 1397, 1403, 1411, 1430, 1479, 1492, 1494, 1497, 1505, 1513, 1542, 1739, 3029, 3032, 3042, 3056, 3073, 3079, 3088, 3104, 3136, 3139, 3150, 3152, 3167, 3230, 3654
Zero-point energy: 145.0 kcal/mol
Entropy at 298.15 K (vibrations below 60 cm^-1 counted as 60): 433.3 J/(mol K)
Rotational constants (GHz): 2.226, 0.667, 0.630

CC(=O)N[C@@H]1CCC[C@@H]2CC[C@@H](CCc3ccccc3)S[C@@H]21, C19H27NOS:

Frequencies (harmonic, cm-1): 26, 42, 52, 57, 65, 70, 90, 102, 134, 162, 171, 175, 215, 222, 254, 263, 302, 324, 327, 355, 370, 387, 412, 430, 433, 450, 471, 486, 538, 546, 556, 571, 624, 628, 642, 658, 677, 710, 718, 748, 785, 821, 840, 859, 861, 877, 898, 907, 924, 931, 959, 972, 982, 988, 999, 1004, 1014, 1019, 1035, 1045, 1049, 1060, 1061, 1078, 1096, 1100, 1109, 1122, 1148, 1156, 1163, 1172, 1191, 1201, 1219, 1224, 1231, 1240, 1255, 1264, 1274, 1294, 1303, 1316, 1325, 1334, 1341, 1354, 1356, 1362, 1373, 1377, 1382, 1383, 1395, 1398, 1403, 1411, 1414, 1480, 1482, 1486, 1488, 1488, 1491, 1492, 1493, 1498, 1504, 1533, 1543, 1631, 1652, 1729, 2989, 3021, 3021, 3023, 3025, 3029, 3032, 3034, 3035, 3042, 3045, 3059, 3065, 3069, 3077, 3083, 3088, 3091, 3107, 3139, 3154, 3165, 3170, 3184, 3191, 3205, 3601
Zero-point energy: 270.0 kcal/mol
Entropy at 298.15 K (vibrations below 60 cm^-1 counted as 60): 625.3 J/(mol K)
Rotational constants (GHz): 0.318, 0.273, 0.168

CC(=O)N[C@@H]1CCC[C@@H]2CC[C@@H](CCc3ccccc3)S[C@H]21, C19H27NOS:

Frequencies (harmonic, cm-1): 15, 22, 25, 32, 50, 54, 66, 84, 105, 123, 143, 177, 180, 225, 239, 271, 294, 327, 336, 337, 362, 385, 401, 406, 410, 434, 445, 473, 495, 511, 542, 546, 601, 629, 634, 674, 710, 721, 763, 769, 774, 835, 843, 851, 858, 866, 906, 923, 929, 940, 967, 986, 988, 998, 1004, 1007, 1019, 1031, 1040, 1050, 1055, 1059, 1073, 1086, 1098, 1114, 1118, 1132, 1140, 1151, 1164, 1173, 1187, 1191, 1198, 1230, 1237, 1241, 1251, 1273, 1280, 1297, 1302, 1314, 1317, 1326, 1338, 1349, 1353, 1365, 1371, 1377, 1382, 1388, 1391, 1394, 1400, 1403, 1410, 1480, 1480, 1485, 1487, 1489, 1493, 1494, 1495, 1504, 1505, 1533, 1541, 1633, 1655, 1743, 2988, 3003, 3006, 3010, 3017, 3020, 3023, 3028, 3028, 3035, 3039, 3057, 3062, 3066, 3070, 3076, 3085, 3094, 3112, 3142, 3149, 3166, 3169, 3186, 3194, 3208, 3624
Zero-point energy: 269.4 kcal/mol
Entropy at 298.15 K (vibrations below 60 cm^-1 counted as 60): 646.0 J/(mol K)
Rotational constants (GHz): 0.475, 0.102, 0.088

CC(=O)N[C@@H]1CCC[C@@H]2CC[C@H](CCc3ccccc3)S[C@@H]21, C19H27NOS:

Frequencies (harmonic, cm-1): 15, 22, 35, 46, 57, 59, 80, 86, 131, 138, 159, 179, 193, 234, 243, 288, 304, 312, 327, 361, 385, 388, 410, 416, 434, 454, 470, 479, 499, 543, 555, 578, 619, 629, 639, 674, 707, 712, 727, 759, 779, 828, 829, 859, 862, 881, 899, 917, 927, 933, 950, 971, 987, 995, 999, 1005, 1008, 1013, 1019, 1042, 1050, 1060, 1071, 1093, 1098, 1108, 1113, 1123, 1131, 1156, 1167, 1173, 1190, 1199, 1206, 1218, 1233, 1240, 1248, 1258, 1274, 1299, 1302, 1311, 1328, 1331, 1345, 1354, 1355, 1361, 1374, 1377, 1380, 1386, 1393, 1397, 1404, 1410, 1414, 1481, 1482, 1486, 1487, 1489, 1491, 1492, 1494, 1501, 1503, 1533, 1547, 1632, 1654, 1737, 2989, 3015, 3021, 3024, 3026, 3028, 3032, 3036, 3037, 3045, 3050, 3056, 3064, 3072, 3076, 3079, 3087, 3094, 3102, 3141, 3147, 3167, 3167, 3185, 3194, 3206, 3621
Zero-point energy: 269.8 kcal/mol
Entropy at 298.15 K (vibrations below 60 cm^-1 counted as 60): 635.2 J/(mol K)
Rotational constants (GHz): 0.412, 0.137, 0.117

CC(=O)N[C@@H]1CCC[C@@H]2CC[C@H](CCc3ccccc3)S[C@H]21, C19H27NOS:

Frequencies (harmonic, cm-1): 24, 31, 38, 46, 52, 70, 79, 91, 116, 136, 167, 184, 209, 240, 267, 288, 300, 331, 341, 353, 360, 395, 412, 413, 417, 447, 456, 472, 490, 513, 533, 585, 604, 628, 628, 667, 716, 717, 766, 775, 785, 824, 832, 852, 867, 875, 887, 922, 930, 940, 945, 980, 985, 993, 1008, 1011, 1016, 1018, 1035, 1049, 1056, 1058, 1062, 1082, 1097, 1109, 1117, 1136, 1142, 1152, 1161, 1169, 1175, 1202, 1204, 1223, 1235, 1245, 1255, 1271, 1287, 1294, 1305, 1309, 1318, 1329, 1339, 1347, 1348, 1368, 1372, 1376, 1380, 1386, 1389, 1396, 1399, 1403, 1411, 1477, 1482, 1486, 1487, 1488, 1495, 1496, 1498, 1504, 1508, 1534, 1553, 1631, 1654, 1737, 2992, 3014, 3018, 3019, 3021, 3026, 3027, 3032, 3041, 3048, 3051, 3062, 3068, 3070, 3075, 3080, 3081, 3092, 3101, 3128, 3158, 3159, 3163, 3181, 3191, 3204, 3650
Zero-point energy: 269.9 kcal/mol
Entropy at 298.15 K (vibrations below 60 cm^-1 counted as 60): 631.6 J/(mol K)
Rotational constants (GHz): 0.375, 0.176, 0.149

CC(=O)N[C@@H]1CCC[C@@H]2CC[C@@]2(C)C1, C12H21NO:

Frequencies (harmonic, cm-1): 40, 56, 62, 83, 141, 164, 224, 233, 260, 274, 301, 309, 327, 368, 387, 392, 404, 453, 473, 503, 530, 631, 647, 667, 718, 785, 835, 848, 885, 906, 913, 924, 932, 956, 968, 1006, 1009, 1027, 1052, 1059, 1081, 1097, 1106, 1121, 1142, 1166, 1182, 1208, 1223, 1237, 1248, 1256, 1268, 1276, 1288, 1326, 1332, 1343, 1353, 1363, 1385, 1395, 1404, 1411, 1416, 1421, 1479, 1480, 1485, 1491, 1494, 1495, 1501, 1508, 1510, 1514, 1543, 1737, 2998, 3014, 3023, 3027, 3033, 3041, 3050, 3052, 3056, 3064, 3068, 3069, 3078, 3093, 3103, 3106, 3123, 3128, 3142, 3146, 3651
Zero-point energy: 198.9 kcal/mol
Entropy at 298.15 K (vibrations below 60 cm^-1 counted as 60): 494.3 J/(mol K)
Rotational constants (GHz): 1.354, 0.393, 0.353